Conformers, computed (gas phase, atoms numbered as in the SMILES, hydrogens last, machine-learned potential, ±0.4 kJ/mol):

FC(F)(F)c1ccc(/N=C/C=C/Br)cc1:

conformer	shape	ΔE (kJ/mol)
1	F1-C2-C5-C6 166°; C7-C8-N9-C10 -137°; N9-C10-C11-C12 -180°	0.0
2	F1-C2-C5-C6 -75°; C7-C8-N9-C10 -138°; N9-C10-C11-C12 4°	8.8

FC(F)(F)c1ccc(/N=C/C=C\Br)cc1:

conformer	shape	ΔE (kJ/mol)
1	F1-C2-C5-C6 32°; C7-C8-N9-C10 -91°; N9-C10-C11-C12 180°	0.0
2	F1-C2-C5-C6 -87°; C7-C8-N9-C10 -139°; N9-C10-C11-C12 1°	13.7

FC(F)(F)c1ccc(/N=C\C=C/Br)cc1:

conformer	shape	ΔE (kJ/mol)
1	F1-C2-C5-C6 -149°; C7-C8-N9-C10 -119°; N9-C10-C11-C12 -175°	0.0
2	F1-C2-C5-C6 -116°; C7-C8-N9-C10 -69°; N9-C10-C11-C12 176°	0.0
3	F1-C2-C5-C6 -144°; C7-C8-N9-C10 84°; N9-C10-C11-C12 -179°	0.2
4	F1-C2-C5-C6 -31°; C7-C8-N9-C10 -92°; N9-C10-C11-C12 -180°	0.2